Computed reaction thermochemistry (isolated molecules, 298.15 K, ±0.6 kcal/mol):

{"reaction": "CCC1CCOC1=O + ClCl = CCC1(Cl)CCOC1=O + Cl", "type": "chlorination of a saturated carbon", "heat_of_reaction_kcal_per_mol": -29.2, "delta_g_kcal_per_mol": -28.3}
{"reaction": "CCC1CCOC1=O + ClCl = O=C1OCCC1CCCl + Cl", "type": "chlorination of a saturated carbon", "heat_of_reaction_kcal_per_mol": -28.9, "delta_g_kcal_per_mol": -28.3}
{"reaction": "CCC1CCOC1=O + C = CC + CC1CCOC1=O", "type": "exchange of groups with methane", "heat_of_reaction_kcal_per_mol": 2.7, "delta_g_kcal_per_mol": 1.9}
{"reaction": "CC(=O)C1COCO1 + [H][H] = CC(O)C1COCO1", "type": "hydrogenation of the C=O bond", "heat_of_reaction_kcal_per_mol": -16.8, "delta_g_kcal_per_mol": -7.6}
{"reaction": "CC(=O)C1COCO1 + O = CC(O)(O)C1COCO1", "type": "hydration of the carbonyl group", "heat_of_reaction_kcal_per_mol": -7.5, "delta_g_kcal_per_mol": 4.7}
{"reaction": "CC(=O)C1COCO1 + ClCl = CC(=O)C1OCOC1Cl + Cl", "type": "chlorination of a saturated carbon", "heat_of_reaction_kcal_per_mol": -31.6, "delta_g_kcal_per_mol": -31.0}
{"reaction": "CC(=O)C1COCO1 + NO = CC(=NO)C1COCO1 + O", "type": "oxime formation", "heat_of_reaction_kcal_per_mol": -11.4, "delta_g_kcal_per_mol": -10.1}